Bond dissociation enthalpies of NN=CCc1ccccc1 (calculated, gas phase, 298.15 K, machine-learned potential, ±0.5 kcal/mol)

bond,radicals formed,bond dissociation enthalpy (kcal/mol)
N-N,[NH2] + [N]=CCc1ccccc1,61.9
C-C,[CH]=NN + [CH2]c1ccccc1,81.1
C-C,[CH2]C=NN + [c]1ccccc1,86.2
N-H,[NH]N=CCc1ccccc1 + [H],89.6
C-H,NN=[C]Cc1ccccc1 + [H],101.3
C-H,NN=C[CH]c1ccccc1 + [H],78.3
C-H,NN=CCc1[c]cccc1 + [H],112.6
C-H,NN=CCc1c[c]ccc1 + [H],112.5
C-H,NN=CCc1cc[c]cc1 + [H],112.9